A relaxed molecule, calculated positions (Å). Atoms in the order of the SMILES, hydrogens last

O1: at (1.060, -2.069, -0.855)
C2: at (0.714, -0.938, -0.666)
C3: at (0.403, 0.240, -1.587)
C4: at (0.419, 1.152, -0.333)
C5: at (0.491, -0.106, 0.591)
Si6: at (-1.130, -0.499, 1.448)
H7: at (-0.578, 0.141, -2.049)
H8: at (1.145, 0.432, -2.359)
H9: at (-0.455, 1.787, -0.206)
H10: at (1.314, 1.766, -0.270)
H11: at (1.312, -0.149, 1.308)
H12: at (-2.200, -0.493, 0.428)
H13: at (-1.416, 0.552, 2.444)
H14: at (-1.078, -1.815, 2.108)

Bonds of each atom but hydrogen, with their lengths:
O1: C2 1.198
C2: O1 1.198, C3 1.527, C5 1.524
C3: C2 1.527, C4 1.551, H7 1.089, H8 1.088
C4: C3 1.551, C5 1.563, H9 1.088, H10 1.087
C5: C2 1.524, C4 1.563, Si6 1.875, H11 1.091
Si6: C5 1.875, H12 1.478, H13 1.476, H14 1.473

Double bond: O1=C2

SMILES: O=C1CC[C@H]1[SiH3]